Conformers (calculated, isolated molecules, atoms numbered as in the SMILES, hydrogens last, ±0.4 kJ/mol)

C=CO[C@@H](/C=C\C(C)=O)c1ccc(N)cc1

| conformer | shape | ΔE (kJ/mol) |
| --- | --- | --- |
| 1 | C1-C2-O3-C4 3°; C2-O3-C4-C5 166°; O3-C4-C5-C6 -140°; C5-C6-C7-C8 166°; O3-C4-C10-C11 152° | 0.00 |
| 2 | C1-C2-O3-C4 1°; C2-O3-C4-C5 77°; O3-C4-C5-C6 -144°; C5-C6-C7-C8 170°; O3-C4-C10-C11 -35° | 1.45 |
| 3 | C1-C2-O3-C4 1°; C2-O3-C4-C5 77°; O3-C4-C5-C6 -141°; C5-C6-C7-C8 167°; O3-C4-C10-C11 154° | 1.56 |
| 4 | C1-C2-O3-C4 178°; C2-O3-C4-C5 174°; O3-C4-C5-C6 -142°; C5-C6-C7-C8 166°; O3-C4-C10-C11 143° | 4.93 |
| 5 | C1-C2-O3-C4 -165°; C2-O3-C4-C5 74°; O3-C4-C5-C6 -139°; C5-C6-C7-C8 167°; O3-C4-C10-C11 149° | 7.59 |

C=CO[C@@H](/C=C/C(C)=O)c1ccncc1

| conformer | shape | ΔE (kJ/mol) |
| --- | --- | --- |
| 1 | C1-C2-O3-C4 4°; C2-O3-C4-C5 165°; O3-C4-C5-C6 -127°; C5-C6-C7-C8 0°; O3-C4-C10-C11 155° | 0.00 |
| 2 | C1-C2-O3-C4 3°; C2-O3-C4-C5 164°; O3-C4-C5-C6 0°; C5-C6-C7-C8 179°; O3-C4-C10-C11 150° | 0.14 |
| 3 | C1-C2-O3-C4 -1°; C2-O3-C4-C5 76°; O3-C4-C5-C6 -134°; C5-C6-C7-C8 0°; O3-C4-C10-C11 168° | 1.55 |
| 4 | C1-C2-O3-C4 -8°; C2-O3-C4-C5 82°; O3-C4-C5-C6 5°; C5-C6-C7-C8 180°; O3-C4-C10-C11 142° | 3.94 |
| 5 | C1-C2-O3-C4 170°; C2-O3-C4-C5 170°; O3-C4-C5-C6 -129°; C5-C6-C7-C8 -2°; O3-C4-C10-C11 -24° | 6.25 |

C=CO[C@@H](/C=C\C(C)=O)c1ccncc1

| conformer | shape | ΔE (kJ/mol) |
| --- | --- | --- |
| 1 | C1-C2-O3-C4 3°; C2-O3-C4-C5 166°; O3-C4-C5-C6 -140°; C5-C6-C7-C8 163°; O3-C4-C10-C11 153° | 0.00 |
| 2 | C1-C2-O3-C4 1°; C2-O3-C4-C5 77°; O3-C4-C5-C6 -143°; C5-C6-C7-C8 168°; O3-C4-C10-C11 -25° | 1.13 |
| 3 | C1-C2-O3-C4 1°; C2-O3-C4-C5 77°; O3-C4-C5-C6 -144°; C5-C6-C7-C8 167°; O3-C4-C10-C11 150° | 1.28 |
| 4 | C1-C2-O3-C4 -162°; C2-O3-C4-C5 75°; O3-C4-C5-C6 -138°; C5-C6-C7-C8 163°; O3-C4-C10-C11 157° | 7.62 |

C=CO[C@@H](/C=C\C(C)C)B(O)O

| conformer | shape | ΔE (kJ/mol) |
| --- | --- | --- |
| 1 | C1-C2-O3-C4 -1°; C2-O3-C4-C5 73°; O3-C4-C5-C6 -155°; C5-C6-C7-C8 -119°; O3-C4-B10-O11 176° | 0.00 |
| 2 | C1-C2-O3-C4 0°; C2-O3-C4-C5 74°; O3-C4-C5-C6 -143°; C5-C6-C7-C8 -115°; O3-C4-B10-O11 -165° | 6.72 |
| 3 | C1-C2-O3-C4 166°; C2-O3-C4-C5 160°; O3-C4-C5-C6 -151°; C5-C6-C7-C8 -115°; O3-C4-B10-O11 168° | 14.23 |